Computed conformers (isolated molecules, atoms numbered as in the SMILES, hydrogens last, machine-learned potential, ±0.1 kcal/mol)

CC(=O)Oc1nc(N(C)C)co1

| conformer | shape | energy above the lowest (kcal/mol) |
| --- | --- | --- |
| 1 | C1-C2-O4-C5 -179°; C2-O4-C5-N6 97°; N6-C7-N8-C9 -175° | 0.00 |
| 2 | C1-C2-O4-C5 -13°; C2-O4-C5-N6 -57°; N6-C7-N8-C9 -175° | 2.58 |
| 3 | C1-C2-O4-C5 -17°; C2-O4-C5-N6 -49°; N6-C7-N8-C9 -40° | 2.60 |

CC(=O)Oc1ncco1

| conformer | shape | energy above the lowest (kcal/mol) |
| --- | --- | --- |
| 1 | C1-C2-O4-C5 179°; C2-O4-C5-N6 -100° | 0.00 |
| 2 | C1-C2-O4-C5 16°; C2-O4-C5-N6 48° | 2.82 |

CC(=O)c1coc(C#N)n1

| conformer | shape | energy above the lowest (kcal/mol) |
| --- | --- | --- |
| 1 | C1-C2-C4-C5 180° | 0.00 |
| 2 | C1-C2-C4-C5 1° | 3.50 |